**Calculated electron affinities of radicals (gas phase, 298.15 K, machine-learned potential, ±0.5 kcal/mol)**

radical: anion, electron affinity (kcal/mol)
- N#C[CH]C(=O)C=CCN: N#C[CH-]C(=O)C=CCN, 69.3